# Tautomers, computed (gas phase, 298.15 K, machine-learned potential, ±0.02 eV)

tautomer A                     tautomer B                     ΔH (A to B) (eV)  ΔG (A to B) (eV)  B at equilibrium (%)
COc1ccc(C2CCC(C=C(O)O)CC2)cc1  COc1ccc(C2CCC(CC(=O)O)CC2)cc1  -1.155            -1.128            >99
CSC1CCC(=C(N)O)CC1             CSC1CCC(C(N)=O)CC1             -1.045            -1.076            >99
CSC1CCC(C(=N)O)CC1             CSC1CCC(C(N)=O)CC1             -0.537            -0.576            >99
CSC1CCC(=CO)CC1                CSC1CCC(C=O)CC1                -0.342            -0.351            >99
CSC1CCC(C=C(O)O)CC1            CSC1CCC(CC(=O)O)CC1            -1.129            -1.106            >99
CSC1CCC(=[N+]([O-])O)CC1       CSC1CCC([N+](=O)[O-])CC1       -0.530            -0.527            >99
N#CC1CCC(C(=N)O)CC1            N#CC1CCC(C(N)=O)CC1            -0.510            -0.542            >99
N#CC1CCC(=C(N)O)CC1            N#CC1CCC(C(N)=O)CC1            -1.026            -1.055            >99
N#CC1CCC(=CO)CC1               N#CC1CCC(C=O)CC1               -0.339            -0.320            >99
N#Cc1ccc(C2CCC(=C(O)O)CC2)cc1  N#Cc1ccc(C2CCC(C(=O)O)CC2)cc1  -1.234            -1.224            >99
N#Cc1ccc(C2CCC(C(=N)O)CC2)cc1  N#Cc1ccc(C2CCC(C(N)=O)CC2)cc1  -0.589            -0.636            >99
N#Cc1ccc(C2CCC(=C(N)O)CC2)cc1  N#Cc1ccc(C2CCC(C(N)=O)CC2)cc1  -1.030            -1.060            >99
NC(O)=C1CCC(Br)CC1             NC(=O)C1CCC(Br)CC1             -1.039            -1.066            >99
N=C(O)C1CCC(Br)CC1             NC(=O)C1CCC(Br)CC1             -0.507            -0.537            >99
NC(O)=C1CCC(C=C(O)O)CC1        NC(=O)C1CCC(CC(=O)O)CC1        -2.179            -2.191            >99
NC(O)=C1CCC(CC(=O)O)CC1        NC(=O)C1CCC(CC(=O)O)CC1        -1.034            -1.068            >99
N=C(O)C1CCC(C=C(O)O)CC1        NC(=O)C1CCC(CC(=O)O)CC1        -1.740            -1.767            >99
NC(=O)C1CCC(C=C(O)O)CC1        NC(=O)C1CCC(CC(=O)O)CC1        -1.131            -1.101            >99
N=C(O)C1CCC(N)CC1              NC(=O)C1CCC(N)CC1              -0.515            -0.550            >99
NC(O)=C1CCC(N)CC1              NC(=O)C1CCC(N)CC1              -1.069            -1.079            >99